**Electron affinities of radicals (computed, isolated molecules, 298.15 K, from a machine-learned potential, ±0.02 eV)**

radical	anion	electron affinity (eV)
[C]#CCC(=O)CCO	[C-]#CCC(=O)CCO	3.422
C#C[CH]C(=O)CCO	C#C[CH-]C(=O)CCO	2.500
C#CCC(=O)[CH]CO	C#CCC(=O)[CH-]CO	2.347
C#CCC(=O)CC[O]	C#CCC(=O)CC[O-]	2.573
[O]C(=O)c1nc(-c2ccccc2)cs1	O=C([O-])c1nc(-c2ccccc2)cs1	4.044